**Reaction enthalpies from bond strengths, calculated (gas phase, 298.15 K, bond dissociation enthalpies in kJ/mol, ±2 kJ/mol)**

NC1CCC(N)C1 + bromine (BrBr) → NBr + NC1CCC(Br)C1
Broken: N-C in NC1CCC(N)C1 349.1, Br-Br in bromine (BrBr) 192.5
Formed: N-Br in NBr 217.8, C-Br in NC1CCC(Br)C1 288.0
ΔH = 541.6 - 505.8 = 35.8 kJ/mol